Computed deprotonation enthalpies (gas phase, 298.15 K, from a machine-learned potential, ±0.018 eV)

N=C(O)CF:

ion formed: atom | deprotonation enthalpy (eV)
N=C([O-])CF: O | 15.005

N=C(O)CO:

N=C([O-])CO: O | 14.674

N=C(O)COC(F)(F)F:

N=C([O-])COC(F)(F)F: O | 14.739

N#CCC(=O)Br:

N#C[CH-]C(=O)Br: C | 13.839

O=C(Br)CBr:

O=C(Br)[CH-]Br: C | 14.508

O=C(Br)CC(F)(F)F:

O=C(Br)[CH-]C(F)(F)F: C | 14.281